Conformers (computed, isolated molecules, atoms numbered as in the SMILES, hydrogens last, ±0.4 kJ/mol)

OCCC[SiH2]B(O)O:

conformer: shape, ΔE (kJ/mol)
1: H9-O1-C2-C3 -177°; O1-C2-C3-C4 64°; C2-C3-C4-Si5 -129°; C3-C4-Si5-B6 63°; C4-Si5-B6-O7 177°; hydrogen bond O8-H···O1 1.85 Å, 0.00
2: H9-O1-C2-C3 179°; O1-C2-C3-C4 -59°; C2-C3-C4-Si5 -61°; C3-C4-Si5-B6 -52°; C4-Si5-B6-O7 -23°, 16.46
3: H9-O1-C2-C3 -67°; O1-C2-C3-C4 63°; C2-C3-C4-Si5 177°; C3-C4-Si5-B6 178°; C4-Si5-B6-O7 -179°, 19.10
4: H9-O1-C2-C3 -175°; O1-C2-C3-C4 59°; C2-C3-C4-Si5 62°; C3-C4-Si5-B6 57°; C4-Si5-B6-O7 -177°, 30.18

OCCC[SiH2]C1CCC1:

1: H10-O1-C2-C3 -66°; O1-C2-C3-C4 63°; C2-C3-C4-Si5 178°; C3-C4-Si5-C6 62°; C4-Si5-C6-C7 63°, 0.00
2: H10-O1-C2-C3 177°; O1-C2-C3-C4 -63°; C2-C3-C4-Si5 179°; C3-C4-Si5-C6 -62°; C4-Si5-C6-C7 -64°, 0.26
3: H10-O1-C2-C3 178°; O1-C2-C3-C4 -63°; C2-C3-C4-Si5 179°; C3-C4-Si5-C6 -178°; C4-Si5-C6-C7 67°, 0.99
4: H10-O1-C2-C3 63°; O1-C2-C3-C4 -63°; C2-C3-C4-Si5 -176°; C3-C4-Si5-C6 -179°; C4-Si5-C6-C7 170°, 1.00
5: H10-O1-C2-C3 178°; O1-C2-C3-C4 -62°; C2-C3-C4-Si5 180°; C3-C4-Si5-C6 -179°; C4-Si5-C6-C7 53°, 1.44

OCC[SiH2]Cc1ccccc1:

1: H12-O1-C2-C3 177°; O1-C2-C3-Si4 -56°; C2-C3-Si4-C5 79°; C3-Si4-C5-C6 56°; Si4-C5-C6-C7 -89°, 0.00
2: H12-O1-C2-C3 -175°; O1-C2-C3-Si4 -179°; C2-C3-Si4-C5 -82°; C3-Si4-C5-C6 51°; Si4-C5-C6-C7 -100°, 3.34
3: H12-O1-C2-C3 56°; O1-C2-C3-Si4 177°; C2-C3-Si4-C5 62°; C3-Si4-C5-C6 53°; Si4-C5-C6-C7 -102°, 3.80
4: H12-O1-C2-C3 58°; O1-C2-C3-Si4 178°; C2-C3-Si4-C5 179°; C3-Si4-C5-C6 -56°; Si4-C5-C6-C7 -83°, 5.04
5: H12-O1-C2-C3 -179°; O1-C2-C3-Si4 179°; C2-C3-Si4-C5 -178°; C3-Si4-C5-C6 -61°; Si4-C5-C6-C7 92°, 5.82

OCC[SiH2]O:

1: H6-O1-C2-C3 -179°; O1-C2-C3-Si4 -52°; C2-C3-Si4-O5 68°; C3-Si4-O5-H13 -39°; hydrogen bond O5-H···O1 2.18 Å, 0.00
2: H6-O1-C2-C3 -72°; O1-C2-C3-Si4 -59°; C2-C3-Si4-O5 55°; C3-Si4-O5-H13 -32°; hydrogen bond O5-H···O1 2.11 Å, 2.89
3: H6-O1-C2-C3 -57°; O1-C2-C3-Si4 68°; C2-C3-Si4-O5 -49°; C3-Si4-O5-H13 -90°; hydrogen bond O1-H···O5 2.16 Å, 8.20
4: H6-O1-C2-C3 -178°; O1-C2-C3-Si4 -179°; C2-C3-Si4-O5 -58°; C3-Si4-O5-H13 -179°, 10.34
5: H6-O1-C2-C3 179°; O1-C2-C3-Si4 180°; C2-C3-Si4-O5 60°; C3-Si4-O5-H13 72°, 12.05

OC[SiH2]OC(F)(F)F:

1: H9-O1-C2-Si3 -71°; O1-C2-Si3-O4 57°; C2-Si3-O4-C5 49°; Si3-O4-C5-F6 163°, 0.00
2: H9-O1-C2-Si3 178°; O1-C2-Si3-O4 176°; C2-Si3-O4-C5 58°; Si3-O4-C5-F6 53°, 1.69
3: H9-O1-C2-Si3 179°; O1-C2-Si3-O4 180°; C2-Si3-O4-C5 180°; Si3-O4-C5-F6 60°, 2.72
4: H9-O1-C2-Si3 -174°; O1-C2-Si3-O4 64°; C2-Si3-O4-C5 60°; Si3-O4-C5-F6 -65°, 3.21
5: H9-O1-C2-Si3 -81°; O1-C2-Si3-O4 180°; C2-Si3-O4-C5 -50°; Si3-O4-C5-F6 -50°, 4.03

OC[SiH2]Oc1ccccc1:

1: H11-O1-C2-Si3 -179°; O1-C2-Si3-O4 75°; C2-Si3-O4-C5 -86°; Si3-O4-C5-C6 -148°, 0.00
2: H11-O1-C2-Si3 -50°; O1-C2-Si3-O4 51°; C2-Si3-O4-C5 -179°; Si3-O4-C5-C6 -176°, 0.44
3: H11-O1-C2-Si3 -178°; O1-C2-Si3-O4 -60°; C2-Si3-O4-C5 -50°; Si3-O4-C5-C6 -95°, 1.66
4: H11-O1-C2-Si3 -180°; O1-C2-Si3-O4 -180°; C2-Si3-O4-C5 -180°; Si3-O4-C5-C6 180°, 2.18
5: H11-O1-C2-Si3 -64°; O1-C2-Si3-O4 64°; C2-Si3-O4-C5 -74°; Si3-O4-C5-C6 -5°, 3.14